Calculated tautomers (isolated molecules, 298.15 K, machine-learned potential, ±0.5 kcal/mol)

| tautomer A | tautomer B | ΔH (A to B) (kcal/mol) | ΔG (A to B) (kcal/mol) |
| --- | --- | --- | --- |
| COCC(=O)NC[N+](=O)[O-] | COCC(=O)NC=[N+]([O-])O | 10.9 | 10.5 |
| COCC(=O)NC[N+](=O)[O-] | COC=C(O)NC[N+](=O)[O-] | 23.8 | 23.5 |
| COCC(=O)NC[N+](=O)[O-] | COC=C(O)NC=[N+]([O-])O | 35.3 | 34.5 |
| COCC(=O)NC[N+](=O)[O-] | COCC(O)=NC[N+](=O)[O-] | 14.8 | 15.2 |
| COCNC(=O)CC#N | COCNC(O)=CC#N | 14.8 | 15.3 |
| COCNC(=O)CC#N | COCN=C(O)CC#N | 13.1 | 13.5 |